## Calculated geometry (gas phase, Å, at the energy minimum)

28
C12H14O2
C -0.646 0.237 1.443
H -2.338 3.269 -0.542
H 1.351 2.481 0.142
H -1.267 4.112 -3.281
H -0.022 2.012 -3.027
H 0.537 -5.067 -0.315
C 0.731 -4.172 0.259
C 0.523 1.787 0.107
H -3.070 4.488 -1.723
C 1.219 -1.853 1.726
H 2.839 -2.941 2.599
H -1.553 0.805 1.241
H -0.903 -3.068 -0.613
O -0.699 -0.865 0.583
H -0.606 -0.088 2.482
O 0.481 1.047 1.258
H 2.412 -5.008 1.310
C -2.285 3.784 -1.491
H 0.786 3.192 -2.030
C 0.163 -1.905 0.823
C -0.078 -3.061 0.084
H 1.443 -0.948 2.269
H -1.096 0.986 -0.969
C -1.285 3.568 -2.343
C -0.298 1.715 -0.940
C -0.139 2.617 -2.123
C 2.019 -2.982 1.897
C 1.783 -4.141 1.172
SMILES: C=CC/C=C/OCOc1ccccc1

29
C9H18OSi
C 0.876 4.361 2.552
H -0.661 1.926 1.144
H 1.696 2.550 1.901
C 0.383 -0.746 -1.431
H -2.568 -2.155 -1.647
C 0.869 3.248 1.821
H -0.027 -1.370 1.704
H -0.067 -3.751 -2.542
H 0.832 1.536 -2.214
H 0.693 3.631 -1.042
H -0.146 -3.131 1.741
C 0.420 1.593 -1.214
O -0.020 0.413 -0.695
C -0.212 2.875 0.848
H -2.534 -1.218 -0.154
H 0.028 -0.674 -2.466
H 0.068 5.078 2.488
H -0.995 3.635 0.878
C -2.200 -2.144 -0.621
H 1.343 -3.843 -1.486
C 0.327 2.743 -0.546
H -2.663 -2.977 -0.091
H 1.477 -0.802 -1.467
C 0.255 -3.771 -1.500
Si -0.340 -2.264 -0.571
H 1.685 4.583 3.233
H 1.356 -2.358 1.233
H -0.142 -4.682 -1.050
C 0.268 -2.285 1.191
SMILES: C=CC/C=C\OC[Si](C)(C)C

29
C12H15NO
H -3.832 0.746 -0.055
H 0.259 -2.229 1.356
H 1.943 -0.931 2.601
C -0.265 -2.194 -1.308
N 3.659 0.810 1.567
H -0.472 1.246 0.710
C -2.301 2.197 0.247
C -2.027 -0.028 -0.887
C 2.536 0.255 -0.512
H 3.935 1.673 1.131
C -1.095 2.125 0.808
C -2.243 -1.257 -0.417
H -2.891 3.098 0.378
H -3.309 1.561 -1.505
H -0.467 -1.731 -2.278
C 2.675 0.106 0.868
H -0.708 2.951 1.388
H -1.141 0.199 -1.464
O -1.479 -2.368 -0.590
C 1.584 -0.482 -1.205
H -3.110 -1.489 0.189
H 1.477 -0.335 -2.273
C 1.846 -0.804 1.530
C 0.758 -1.389 -0.550
H 3.450 0.948 2.542
H 3.167 0.958 -1.041
H 0.090 -3.208 -1.482
C -2.943 1.112 -0.577
C 0.905 -1.541 0.828
SMILES: C=CC/C=C/OCc1ccc(N)cc1

29
C12H15NO
H 2.103 1.508 -1.841
C 1.644 0.166 -0.218
H -4.012 1.665 -0.770
C 0.690 0.693 0.651
C 2.621 -1.029 1.648
C -1.711 -0.520 -2.211
H -0.079 1.348 0.264
C 1.640 0.536 -1.677
H -1.967 1.588 -2.328
H 2.525 -1.168 4.228
H -0.062 0.771 2.655
H -3.573 0.360 1.210
O 0.326 0.670 -2.205
H 0.216 -1.405 -2.249
H 2.200 -0.209 -2.252
C -3.268 0.876 -0.804
N 1.635 -0.877 3.859
H 3.369 -1.712 2.029
C 1.667 -0.497 2.515
H -2.187 -1.489 -2.253
H -2.291 -0.625 0.309
H 1.189 -0.210 4.466
H -3.331 0.668 -2.913
H 3.341 -1.137 -0.362
C 2.600 -0.702 0.297
C -0.380 -0.498 -2.214
C -2.571 0.701 -2.128
C 0.696 0.365 1.998
C -3.031 0.164 0.296
SMILES: C=CC/C=C\OCc1ccc(N)cc1

27
C12H14O
H 2.337 -1.408 2.139
C 0.353 -1.252 2.814
H -2.311 1.215 -2.165
H -1.425 -0.272 3.421
C -0.326 0.814 -1.457
C 1.595 -0.422 -2.233
H 1.116 -0.782 0.899
H 0.606 -1.618 3.803
H -0.424 -1.158 -2.284
C -1.097 -0.911 2.595
H 2.015 -1.320 -2.666
C -2.121 -0.799 0.345
C -1.365 -0.237 1.288
C 2.428 0.636 -1.883
C 1.318 -1.139 1.901
H 0.092 2.758 -0.652
O -2.418 -0.314 -0.891
C -1.816 0.920 -1.242
C 0.224 -0.333 -2.025
C 0.511 1.869 -1.107
H -2.034 1.675 -0.481
H 2.524 2.607 -1.039
H -0.871 0.709 1.115
H 3.495 0.562 -2.039
C 1.883 1.784 -1.321
H -1.693 -1.824 2.672
H -2.595 -1.760 0.494
SMILES: C=CC/C=C/OCc1ccccc1

27
C12H14O
H -2.778 1.149 1.233
H -0.516 2.337 0.410
C 0.446 -1.420 -0.991
H 0.610 3.552 1.237
H -0.094 -2.654 -2.662
O -0.772 -1.487 1.120
C 1.159 -0.295 -0.581
H -1.177 -2.725 -0.484
H 0.241 2.495 3.372
H -1.799 1.126 3.568
H 2.477 0.650 -3.559
C 1.913 0.070 -2.842
C -1.746 -0.582 0.807
C -0.046 2.697 1.316
H 1.127 0.007 0.457
H 1.212 -1.345 -4.296
H 2.428 1.323 -1.176
C -0.325 -2.245 0.007
C 1.203 -1.051 -3.256
C -1.140 0.908 2.723
C -0.259 2.107 2.491
H 0.306 -3.026 0.429
H -2.350 -0.829 -0.060
C -1.960 0.510 1.538
C 1.886 0.447 -1.503
C 0.469 -1.789 -2.334
H -0.517 0.068 3.036
SMILES: C=CC/C=C\OCc1ccccc1